# Calculated deprotonation enthalpies of O=[N+]([O-])c1ccc2nc(F)[nH]c2c1 (gas phase, 298.15 K, ±0.02 eV)

ion formed: atom; deprotonation enthalpy (eV)
- O=[N+]([O-])c1ccc2nc(F)[n-]c2c1: N; 13.763